Enthalpies of homolysis of O=C(O)CNC(=O)OCBr (calculated, isolated molecules, 298.15 K, machine-learned potential, ±2 kJ/mol)

bond	radicals formed	enthalpy of homolysis (kJ/mol)
O-H	[O]C(=O)CNC(=O)OCBr + hydrogen atom, [H]	465
N-H	O=C(O)C[N]C(=O)OCBr + hydrogen atom, [H]	460
C-O	O=[C]CNC(=O)OCBr + hydroxyl radical, [OH]	459
C-N	[NH]CC(=O)O + O=[C]OCBr	430
C-H	O=C(O)CNC(=O)O[CH]Br + hydrogen atom, [H]	414
C-O	O=[C]NCC(=O)O + [O]CBr	402
C-N	[CH2]C(=O)O + [NH]C(=O)OCBr	389
C-O	[O]C(=O)NCC(=O)O + [CH2]Br	365
C-C	O=[C]O + [CH2]NC(=O)OCBr	359
C-H	O=C(O)[CH]NC(=O)OCBr + hydrogen atom, [H]	357
C-Br	[CH2]OC(=O)NCC(=O)O + bromine atom, [Br]	284